Distorted molecules, calculated positions (Å) and forces (kJ/mol/Å, ±0.9). Atoms in the order of the SMILES, hydrogens last

O/C=C\C=N/Cl

Energy above the relaxed shape: 518.7 kJ/mol

atom  x (Å)   y (Å)   z (Å)   Fx (kJ/mol/Å)  Fy (kJ/mol/Å)  Fz (kJ/mol/Å)
O1    -1.486  -1.123  -0.574  -50.3          9.1            31.2
C2    -0.327  -1.007  0.318   -1956.8        -2054.6        -522.5
C3    0.421   -0.240  0.520   1004.6         2276.2         -52.9
C4    0.188   1.255   -0.213  120.5          -147.1         -340.2
N5    1.200   2.113   -0.504  -353.8         -187.1         148.1
Cl6   2.401   1.999   0.720   79.7           10.0           4.7
H7    -2.081  -1.972  -0.515  243.7          233.5          60.1
H8    -0.329  -1.952  0.759   77.9           -158.7         77.5
H9    1.274   -0.184  0.904   619.3          -40.4          378.7
H10   -0.702  1.200   -1.044  215.4          59.0           215.5

C=C[C@@H](CCl)O/C=C\NC(C)=O

Energy above the relaxed shape: 38.0 kJ/mol

atom  x (Å)   y (Å)   z (Å)   Fx (kJ/mol/Å)  Fy (kJ/mol/Å)  Fz (kJ/mol/Å)
C1    -2.682  2.878   0.444   0.3            -1.1           1.6
C2    -2.567  1.674   -0.114  4.6            0.1            -2.9
C3    -1.616  0.626   0.380   0.2            9.5            10.4
C4    -2.373  -0.595  0.856   1.3            -3.9           -2.3
Cl5   -1.260  -1.816  1.533   -1.2           1.1            0.4
O6    -0.765  0.178   -0.670  -72.1          -151.5         32.1
C7    0.298   0.933   -0.930  -319.1         591.7          -152.5
C8    1.521   0.567   -0.901  277.9          -175.9         34.8
N9    1.791   -0.731  -0.488  66.6           -52.8          11.7
C10   3.064   -1.229  -0.418  -20.8          -5.9           3.5
C11   3.161   -2.662  0.040   2.1            0.2            1.6
O12   4.038   -0.571  -0.727  6.0            6.5            -2.8
H13   -3.382  3.609   0.067   -0.5           -0.3           0.0
H14   -2.077  3.159   1.296   0.5            0.1            -1.2
H15   -3.165  1.401   -0.975  -0.9           0.0            -0.6
H16   -1.010  1.023   1.199   -0.1           -1.1           -2.9
H17   -3.074  -0.328  1.640   0.2            1.0            0.1
H18   -2.898  -1.064  0.028   1.0            1.0            1.1
H19   0.027   2.041   -1.267  66.8           -224.0         69.6
H20   2.380   1.157   -1.178  -16.7          8.3            -0.7
H21   1.009   -1.295  -0.198  4.4            -1.4           0.4
H22   3.281   -3.298  -0.835  0.3            -1.3           -1.5
H23   2.280   -2.986  0.590   -1.0           -0.2           0.1
H24   4.045   -2.769  0.660   -0.2           -0.3           0.3